## Computed bond dissociation enthalpies (gas phase, 298.15 K, some bonds left out, ±2 kJ/mol)

### Nc1ccc(Br)cc1

{"bond": "C-N", "radicals_formed": "[NH2] + Brc1cc[c]cc1", "bond_dissociation_enthalpy_kj_per_mol": 437}
{"bond": "C-Br", "radicals_formed": "Nc1cc[c]cc1 + [Br]", "bond_dissociation_enthalpy_kj_per_mol": 347}
{"bond": "N-H", "radicals_formed": "[NH]c1ccc(Br)cc1 + [H]", "bond_dissociation_enthalpy_kj_per_mol": 380}
{"bond": "C-H", "radicals_formed": "Nc1[c]cc(Br)cc1 + [H]", "bond_dissociation_enthalpy_kj_per_mol": 474}
{"bond": "C-H", "radicals_formed": "Nc1c[c]c(Br)cc1 + [H]", "bond_dissociation_enthalpy_kj_per_mol": 476}

### Nc1ccc(C(=O)OO)cc1

{"bond": "C-N", "radicals_formed": "[NH2] + O=C(OO)c1cc[c]cc1", "bond_dissociation_enthalpy_kj_per_mol": 446}
{"bond": "C-O", "radicals_formed": "Nc1ccc([C]=O)cc1 + [O]O", "bond_dissociation_enthalpy_kj_per_mol": 344}
{"bond": "O-O", "radicals_formed": "Nc1ccc(C([O])=O)cc1 + [OH]", "bond_dissociation_enthalpy_kj_per_mol": 189}
{"bond": "N-H", "radicals_formed": "[NH]c1ccc(C(=O)OO)cc1 + [H]", "bond_dissociation_enthalpy_kj_per_mol": 391}
{"bond": "C-H", "radicals_formed": "Nc1[c]cc(C(=O)OO)cc1 + [H]", "bond_dissociation_enthalpy_kj_per_mol": 476}
{"bond": "C-H", "radicals_formed": "Nc1c[c]c(C(=O)OO)cc1 + [H]", "bond_dissociation_enthalpy_kj_per_mol": 480}
{"bond": "O-H", "radicals_formed": "Nc1ccc(C(=O)O[O])cc1 + [H]", "bond_dissociation_enthalpy_kj_per_mol": 405}

### Nc1ccc(C2CO2)cc1

{"bond": "C-N", "radicals_formed": "[NH2] + [c]1ccc(C2CO2)cc1", "bond_dissociation_enthalpy_kj_per_mol": 436}
{"bond": "C-C", "radicals_formed": "Nc1cc[c]cc1 + [CH]1CO1", "bond_dissociation_enthalpy_kj_per_mol": 463}
{"bond": "N-H", "radicals_formed": "[NH]c1ccc(C2CO2)cc1 + [H]", "bond_dissociation_enthalpy_kj_per_mol": 378}
{"bond": "C-H", "radicals_formed": "Nc1[c]cc(C2CO2)cc1 + [H]", "bond_dissociation_enthalpy_kj_per_mol": 474}
{"bond": "C-H", "radicals_formed": "Nc1c[c]c(C2CO2)cc1 + [H]", "bond_dissociation_enthalpy_kj_per_mol": 472}
{"bond": "C-H", "radicals_formed": "Nc1ccc([C]2CO2)cc1 + [H]", "bond_dissociation_enthalpy_kj_per_mol": 407}
{"bond": "C-H", "radicals_formed": "Nc1ccc(C2[CH]O2)cc1 + [H]", "bond_dissociation_enthalpy_kj_per_mol": 431}

### Nc1ccc(C=O)cc1

{"bond": "C-N", "radicals_formed": "[NH2] + O=Cc1cc[c]cc1", "bond_dissociation_enthalpy_kj_per_mol": 444}
{"bond": "C-C", "radicals_formed": "Nc1cc[c]cc1 + [CH]=O", "bond_dissociation_enthalpy_kj_per_mol": 427}
{"bond": "N-H", "radicals_formed": "[NH]c1ccc(C=O)cc1 + [H]", "bond_dissociation_enthalpy_kj_per_mol": 387}
{"bond": "C-H", "radicals_formed": "Nc1[c]cc(C=O)cc1 + [H]", "bond_dissociation_enthalpy_kj_per_mol": 474}
{"bond": "C-H", "radicals_formed": "Nc1c[c]c(C=O)cc1 + [H]", "bond_dissociation_enthalpy_kj_per_mol": 474}
{"bond": "C-H", "radicals_formed": "Nc1ccc([C]=O)cc1 + [H]", "bond_dissociation_enthalpy_kj_per_mol": 379}

### Nc1ccc(CC(=O)O)cc1

{"bond": "C-N", "radicals_formed": "[NH2] + O=C(O)Cc1cc[c]cc1", "bond_dissociation_enthalpy_kj_per_mol": 436}
{"bond": "C-C", "radicals_formed": "Nc1cc[c]cc1 + [CH2]C(=O)O", "bond_dissociation_enthalpy_kj_per_mol": 414}
{"bond": "C-C", "radicals_formed": "[CH2]c1ccc(N)cc1 + O=[C]O", "bond_dissociation_enthalpy_kj_per_mol": 330}
{"bond": "C-O", "radicals_formed": "Nc1ccc(C[C]=O)cc1 + [OH]", "bond_dissociation_enthalpy_kj_per_mol": 455}
{"bond": "N-H", "radicals_formed": "[NH]c1ccc(CC(=O)O)cc1 + [H]", "bond_dissociation_enthalpy_kj_per_mol": 380}
{"bond": "C-H", "radicals_formed": "Nc1[c]cc(CC(=O)O)cc1 + [H]", "bond_dissociation_enthalpy_kj_per_mol": 474}
{"bond": "C-H", "radicals_formed": "Nc1c[c]c(CC(=O)O)cc1 + [H]", "bond_dissociation_enthalpy_kj_per_mol": 472}
{"bond": "C-H", "radicals_formed": "Nc1ccc([CH]C(=O)O)cc1 + [H]", "bond_dissociation_enthalpy_kj_per_mol": 348}
{"bond": "O-H", "radicals_formed": "Nc1ccc(CC([O])=O)cc1 + [H]", "bond_dissociation_enthalpy_kj_per_mol": 454}

### Nc1ccc(CCl)cc1

{"bond": "C-N", "radicals_formed": "[NH2] + ClCc1cc[c]cc1", "bond_dissociation_enthalpy_kj_per_mol": 438}
{"bond": "C-C", "radicals_formed": "Nc1cc[c]cc1 + [CH2]Cl", "bond_dissociation_enthalpy_kj_per_mol": 427}
{"bond": "C-Cl", "radicals_formed": "[CH2]c1ccc(N)cc1 + [Cl]", "bond_dissociation_enthalpy_kj_per_mol": 299}
{"bond": "N-H", "radicals_formed": "[NH]c1ccc(CCl)cc1 + [H]", "bond_dissociation_enthalpy_kj_per_mol": 382}
{"bond": "C-H", "radicals_formed": "Nc1[c]cc(CCl)cc1 + [H]", "bond_dissociation_enthalpy_kj_per_mol": 474}
{"bond": "C-H", "radicals_formed": "Nc1c[c]c(CCl)cc1 + [H]", "bond_dissociation_enthalpy_kj_per_mol": 472}
{"bond": "C-H", "radicals_formed": "Nc1ccc([CH]Cl)cc1 + [H]", "bond_dissociation_enthalpy_kj_per_mol": 360}

### Nc1ccc(CF)cc1

{"bond": "C-N", "radicals_formed": "[NH2] + FCc1cc[c]cc1", "bond_dissociation_enthalpy_kj_per_mol": 439}
{"bond": "C-C", "radicals_formed": "Nc1cc[c]cc1 + [CH2]F", "bond_dissociation_enthalpy_kj_per_mol": 439}
{"bond": "C-F", "radicals_formed": "[CH2]c1ccc(N)cc1 + [F]", "bond_dissociation_enthalpy_kj_per_mol": 414}
{"bond": "N-H", "radicals_formed": "[NH]c1ccc(CF)cc1 + [H]", "bond_dissociation_enthalpy_kj_per_mol": 382}
{"bond": "C-H", "radicals_formed": "Nc1[c]cc(CF)cc1 + [H]", "bond_dissociation_enthalpy_kj_per_mol": 474}
{"bond": "C-H", "radicals_formed": "Nc1c[c]c(CF)cc1 + [H]", "bond_dissociation_enthalpy_kj_per_mol": 472}
{"bond": "C-H", "radicals_formed": "Nc1ccc([CH]F)cc1 + [H]", "bond_dissociation_enthalpy_kj_per_mol": 366}

### Nc1ccc(CO)cc1

{"bond": "C-N", "radicals_formed": "[NH2] + OCc1cc[c]cc1", "bond_dissociation_enthalpy_kj_per_mol": 437}
{"bond": "C-C", "radicals_formed": "Nc1cc[c]cc1 + [CH2]O", "bond_dissociation_enthalpy_kj_per_mol": 419}
{"bond": "C-O", "radicals_formed": "[CH2]c1ccc(N)cc1 + [OH]", "bond_dissociation_enthalpy_kj_per_mol": 338}
{"bond": "N-H", "radicals_formed": "[NH]c1ccc(CO)cc1 + [H]", "bond_dissociation_enthalpy_kj_per_mol": 380}
{"bond": "C-H", "radicals_formed": "Nc1[c]cc(CO)cc1 + [H]", "bond_dissociation_enthalpy_kj_per_mol": 474}
{"bond": "C-H", "radicals_formed": "Nc1c[c]c(CO)cc1 + [H]", "bond_dissociation_enthalpy_kj_per_mol": 471}
{"bond": "C-H", "radicals_formed": "Nc1ccc([CH]O)cc1 + [H]", "bond_dissociation_enthalpy_kj_per_mol": 350}
{"bond": "O-H", "radicals_formed": "Nc1ccc(C[O])cc1 + [H]", "bond_dissociation_enthalpy_kj_per_mol": 440}